## Computed enthalpies of homolysis (isolated molecules, 298.15 K, ±0.5 kcal/mol)

### FC1CCC2CCC2C1

{"bond": "C-F", "radicals_formed": "[F] (fluorine atom) + [CH]1CCC2CCC2C1", "enthalpy_of_homolysis_kcal_per_mol": 115.3}
{"bond": "C-H", "radicals_formed": "FC1CCC2[CH]CC2C1 + [H] (hydrogen atom)", "enthalpy_of_homolysis_kcal_per_mol": 100.8}
{"bond": "C-H", "radicals_formed": "FC1CCC2C[CH]C2C1 + [H] (hydrogen atom)", "enthalpy_of_homolysis_kcal_per_mol": 100.7}
{"bond": "C-H", "radicals_formed": "FC1[CH]CC2CCC2C1 + [H] (hydrogen atom)", "enthalpy_of_homolysis_kcal_per_mol": 100.0}
{"bond": "C-H", "radicals_formed": "FC1CC[C]2CCC2C1 + [H] (hydrogen atom)", "enthalpy_of_homolysis_kcal_per_mol": 98.6}
{"bond": "C-H", "radicals_formed": "F[C]1CCC2CCC2C1 + [H] (hydrogen atom)", "enthalpy_of_homolysis_kcal_per_mol": 98.3}
{"bond": "C-H", "radicals_formed": "FC1CCC2CC[C]2C1 + [H] (hydrogen atom)", "enthalpy_of_homolysis_kcal_per_mol": 98.1}
{"bond": "C-H", "radicals_formed": "FC1[CH]C2CCC2CC1 + [H] (hydrogen atom)", "enthalpy_of_homolysis_kcal_per_mol": 97.5}
{"bond": "C-H", "radicals_formed": "FC1C[CH]C2CCC2C1 + [H] (hydrogen atom)", "enthalpy_of_homolysis_kcal_per_mol": 97.4}

### O=C(O)CCc1cccc(Br)c1

{"bond": "C-H", "radicals_formed": "O=C(O)CCc1cc[c]c(Br)c1 + [H] (hydrogen atom)", "enthalpy_of_homolysis_kcal_per_mol": 114.2}
{"bond": "C-H", "radicals_formed": "O=C(O)CCc1[c]c(Br)ccc1 + [H] (hydrogen atom)", "enthalpy_of_homolysis_kcal_per_mol": 113.6}
{"bond": "C-H", "radicals_formed": "O=C(O)CCc1[c]ccc(Br)c1 + [H] (hydrogen atom)", "enthalpy_of_homolysis_kcal_per_mol": 113.1}
{"bond": "C-H", "radicals_formed": "O=C(O)CCc1c[c]cc(Br)c1 + [H] (hydrogen atom)", "enthalpy_of_homolysis_kcal_per_mol": 112.7}
{"bond": "O-H", "radicals_formed": "[O]C(=O)CCc1cccc(Br)c1 + [H] (hydrogen atom)", "enthalpy_of_homolysis_kcal_per_mol": 110.0}
{"bond": "C-O", "radicals_formed": "O=[C]CCc1cccc(Br)c1 + [OH] (hydroxyl radical)", "enthalpy_of_homolysis_kcal_per_mol": 109.6}
{"bond": "C-C", "radicals_formed": "[CH2]CC(=O)O + Brc1c[c]ccc1", "enthalpy_of_homolysis_kcal_per_mol": 103.3}
{"bond": "C-H", "radicals_formed": "O=C(O)[CH]Cc1cccc(Br)c1 + [H] (hydrogen atom)", "enthalpy_of_homolysis_kcal_per_mol": 94.3}
{"bond": "C-C", "radicals_formed": "O=[C]O + [CH2]Cc1cccc(Br)c1", "enthalpy_of_homolysis_kcal_per_mol": 93.7}
{"bond": "C-H", "radicals_formed": "O=C(O)C[CH]c1cccc(Br)c1 + [H] (hydrogen atom)", "enthalpy_of_homolysis_kcal_per_mol": 88.6}
{"bond": "C-Br", "radicals_formed": "O=C(O)CCc1c[c]ccc1 + [Br] (bromine atom)", "enthalpy_of_homolysis_kcal_per_mol": 82.2}
{"bond": "C-C", "radicals_formed": "[CH2]C(=O)O + [CH2]c1cccc(Br)c1", "enthalpy_of_homolysis_kcal_per_mol": 74.5}